## Proton affinities of Nc1ccnnc1Cc1nccs1, computed (gas phase, 298.15 K, ±0.6 kcal/mol)

ion formed: atom; proton affinity (kcal/mol)
Nc1cc[nH+]nc1Cc1nccs1: N; 237.9
Nc1ccn[nH+]c1Cc1nccs1: N; 233.5
Nc1ccnnc1Cc1[nH+]ccs1: N; 229.0